## Calculated enthalpies of homolysis (isolated molecules, 298.15 K, ±0.02 eV)

### O=C(CC1CO1)NCCO

bond: radicals formed; enthalpy of homolysis (eV)
C-C: O=[C]NCCO + [CH2]C1CO1; 3.845
C-C: [CH2]C(=O)NCCO + [CH]1CO1; 4.120
C-N: O=[C]CC1CO1 + [NH]CCO; 4.345
C-N: [NH]C(=O)CC1CO1 + [CH2]CO; 4.396
C-C: [CH2]NC(=O)CC1CO1 + [CH2]O; 3.595
C-O: [CH2]CNC(=O)CC1CO1 + [OH]; 4.238
C-H: O=C([CH]C1CO1)NCCO + [H]; 4.145
C-H: O=C(C[C]1CO1)NCCO + [H]; 4.444
C-H: O=C(CC1[CH]O1)NCCO + [H]; 4.569
N-H: O=C(CC1CO1)[N]CCO + [H]; 4.768
C-H: O=C(CC1CO1)N[CH]CO + [H]; 4.160
C-H: O=C(CC1CO1)NC[CH]O + [H]; 4.042
O-H: [O]CCNC(=O)CC1CO1 + [H]; 4.641

### O=C(CCCO)NCCc1ccccc1

C-C: O=[C]NCCc1ccccc1 + [CH2]CCO; 3.985
C-C: [CH2]C(=O)NCCc1ccccc1 + [CH2]CO; 3.900
C-C: [CH2]CC(=O)NCCc1ccccc1 + [CH2]O; 3.897
C-O: [CH2]CCC(=O)NCCc1ccccc1 + [OH]; 4.225
C-N: O=[C]CCCO + [NH]CCc1ccccc1; 4.369
C-N: [NH]C(=O)CCCO + [CH2]Cc1ccccc1; 4.377
C-C: [CH2]NC(=O)CCCO + [CH2]c1ccccc1; 3.214
C-C: [CH2]CNC(=O)CCCO + [c]1ccccc1; 4.592
C-H: O=C([CH]CCO)NCCc1ccccc1 + [H]; 4.121
C-H: O=C(C[CH]CO)NCCc1ccccc1 + [H]; 4.307
C-H: O=C(CC[CH]O)NCCc1ccccc1 + [H]; 4.224
O-H: [O]CCCC(=O)NCCc1ccccc1 + [H]; 4.675
N-H: O=C(CCCO)[N]CCc1ccccc1 + [H]; 4.747
C-H: O=C(CCCO)N[CH]Cc1ccccc1 + [H]; 4.108
C-H: O=C(CCCO)NC[CH]c1ccccc1 + [H]; 3.904
C-H: O=C(CCCO)NCCc1[c]cccc1 + [H]; 4.909
C-H: O=C(CCCO)NCCc1c[c]ccc1 + [H]; 4.875
C-H: O=C(CCCO)NCCc1cc[c]cc1 + [H]; 4.891